Interaction energies, calculated (isolated molecules, molecules kept rigid in the shapes that they have in contact, zero with the same shapes far apart, ±0.004 eV)

N#CCOC=O and ethanol, CCO, C···O:

distance (Å)	interaction energy (eV)
2.42	-0.186
2.62	-0.271
2.82	-0.291
3.02	-0.279
3.22	-0.253
3.52	-0.208
3.82	-0.164
4.32	-0.107
4.82	-0.069
5.82	-0.028
6.82	-0.013
8.82	-0.003

C=C(C)N and c1cnc[nH]1, H···N:

distance (Å)	interaction energy (eV)
1.76	-0.131
1.96	-0.262
2.16	-0.292
2.36	-0.276
2.56	-0.243
2.86	-0.189
3.16	-0.143
3.66	-0.089
4.16	-0.056
5.16	-0.024
6.16	-0.012
8.16	-0.005

cyanide, [C-]#N and phenol, Oc1ccccc1, N···H:

distance (Å)	interaction energy (eV)
1.23	-0.640
1.43	-1.119
1.63	-1.221
1.83	-1.166
2.03	-1.056
2.33	-0.872
2.63	-0.709
3.13	-0.505
3.63	-0.370
4.63	-0.217
5.63	-0.136
7.63	-0.072

N#CC[N+](=O)[O-] and fluorobenzene, Fc1ccccc1, N···C:

distance (Å)	interaction energy (eV)
2.88	-0.108
3.08	-0.235
3.28	-0.264
3.48	-0.249
3.68	-0.216
3.98	-0.164
4.28	-0.121
4.78	-0.071
5.28	-0.042
6.28	-0.018
7.28	-0.008
9.28	-0.002

CC(C)C1C=C1 and fluorobenzene, Fc1ccccc1, C···C:

distance (Å)	interaction energy (eV)
3.05	-0.073
3.25	-0.139
3.45	-0.154
3.65	-0.146
3.85	-0.128
4.15	-0.098
4.45	-0.072
4.95	-0.042
5.45	-0.024
6.45	-0.009
7.45	-0.004
9.45	-0.001

chloromethane, CCl and phenol, Oc1ccccc1, Cl···H:

distance (Å)	interaction energy (eV)
2.06	-0.101
2.26	-0.205
2.46	-0.229
2.66	-0.216
2.86	-0.190
3.16	-0.147
3.46	-0.111
3.96	-0.068
4.46	-0.043
5.46	-0.019
6.46	-0.010
8.46	-0.004